**Reaction enthalpies from bond strengths, calculated (isolated molecules, 298.15 K, bond dissociation enthalpies in kcal/mol, ±0.5 kcal/mol)**

CCCCCCCCN + hydrogen, [H][H] -> butane, CCCC + CCCCN; broken C-C in CCCCCCCCN 88.2, H-H in hydrogen, [H][H] 104.1; formed C-H in butane, CCCC 101.3, C-H in CCCCN 101.5; ΔH 192.3 - 202.8 = -10.5 kcal/mol

COCNC(=O)CCl + hydrogen peroxide, OO -> O=C(CCl)NO + COCO; broken N-C in COCNC(=O)CCl 99.1, O-O in hydrogen peroxide, OO 50.1; formed N-O in O=C(CCl)NO 72.1, C-O in COCO 97.7; ΔH 149.2 - 169.8 = -20.6 kcal/mol